Reaction enthalpies from bond strengths, computed (isolated molecules, 298.15 K, bond dissociation enthalpies in kcal/mol, machine-learned potential, ±0.5 kcal/mol):

CCC(Br)COC + hydrogen fluoride (F) -> COCF + CCCBr
Broken: C-C in CCC(Br)COC 86.3, F-H in hydrogen fluoride (F) 136.3
Formed: C-F in COCF 115.9, C-H in CCCBr 98.9
ΔH = 222.6 - 214.8 = 7.8 kcal/mol

CCC(Br)S(C)(=O)=O + chloromethane (CCl) -> CC(Br)S(C)(=O)=O + chloroethane (CCCl)
Broken: C-C in CCC(Br)S(C)(=O)=O 90.1, C-Cl in chloromethane (CCl) 83.6
Formed: C-C in CC(Br)S(C)(=O)=O 90.9, C-Cl in chloroethane (CCCl) 84.7
ΔH = 173.7 - 175.6 = -1.9 kcal/mol

CCC(Br)SC + hydrogen peroxide (OO) -> water (O) + CSC(Br)C(C)O
Broken: H-C in CCC(Br)SC 96.1, O-O in hydrogen peroxide (OO) 50.1
Formed: H-O in water (O) 118.6, C-O in CSC(Br)C(C)O 93.0
ΔH = 146.2 - 211.6 = -65.4 kcal/mol

CCC(N)Br + hydrogen ([H][H]) -> ethane (CC) + NCBr
Broken: C-C in CCC(N)Br 88.4, H-H in hydrogen ([H][H]) 104.1
Formed: C-H in ethane (CC) 101.0, C-H in NCBr 97.4
ΔH = 192.5 - 198.4 = -5.9 kcal/mol